**Calculated conformers (gas phase, atoms numbered as in the SMILES, hydrogens last, from a machine-learned potential, ±0.4 kJ/mol)**

**CC(C)[C@@H]1SCO[C@H]1S(C)(=O)=O**

conformer	shape	energy above the lowest (kJ/mol)
1	C1-C2-C4-S5 -178°; O7-C8-S9-C10 -56°	0.0
2	C1-C2-C4-S5 -67°; O7-C8-S9-C10 -57°	1.0
3	C1-C2-C4-S5 -169°; O7-C8-S9-C10 -56°	3.1
4	C1-C2-C4-S5 -65°; O7-C8-S9-C10 47°	11.6
5	C1-C2-C4-S5 -57°; O7-C8-S9-C10 -46°	13.2

**CC(C)[C@@H]1c2cc[nH]c2O[C@@H]1C(=O)C[C@@H](S)C(C)(C)c1nn[nH]n1**

conformer	shape	energy above the lowest (kJ/mol)
1	C1-C2-C4-C5 -173°; O10-C11-C12-O13 152°; C11-C12-C14-C15 81°; C12-C14-C15-S16 49°; C14-C15-S16-H40 31°	0.0
2	C1-C2-C4-C5 -79°; O10-C11-C12-O13 162°; C11-C12-C14-C15 81°; C12-C14-C15-S16 65°; C14-C15-S16-H40 -10°	1.3
3	C1-C2-C4-C5 -74°; O10-C11-C12-O13 179°; C11-C12-C14-C15 -171°; C12-C14-C15-S16 73°; C14-C15-S16-H40 58°	6.2
4	C1-C2-C4-C5 54°; O10-C11-C12-O13 -170°; C11-C12-C14-C15 63°; C12-C14-C15-S16 49°; C14-C15-S16-H40 42°	6.3
5	C1-C2-C4-C5 -173°; O10-C11-C12-O13 138°; C11-C12-C14-C15 99°; C12-C14-C15-S16 75°; C14-C15-S16-H40 -39°	11.8